# Calculated conformers (gas phase, atoms numbered as in the SMILES, hydrogens last, from a machine-learned potential, ±0.4 kJ/mol)

## CO[C@H]1C[C@H](C(F)F)C[C@@H]2CCC[C@H]2C1

| conformer | shape | relative energy (kJ/mol) |
| --- | --- | --- |
| 1 | C1-O2-C3-C4 72°; C4-C5-C6-F7 -59° | 0.00 |
| 2 | C1-O2-C3-C4 169°; C4-C5-C6-F7 177° | 1.06 |
| 3 | C1-O2-C3-C4 67°; C4-C5-C6-F7 178° | 2.55 |
| 4 | C1-O2-C3-C4 79°; C4-C5-C6-F7 59° | 5.01 |
| 5 | C1-O2-C3-C4 169°; C4-C5-C6-F7 60° | 5.22 |

## CO[C@H]1Cc2sc(Cl)nc2C[C@H]1[Si](C)(C)[C@H](Br)OC[C@H]1CCNC1

| conformer | shape | relative energy (kJ/mol) |
| --- | --- | --- |
| 1 | C1-O2-C3-C4 72°; C11-C12-Si13-C14 44°; C12-Si13-C16-Br17 177°; Si13-C16-O18-C19 -163°; C16-O18-C19-C20 172° | 0.00 |
| 2 | C1-O2-C3-C4 72°; C11-C12-Si13-C14 34°; C12-Si13-C16-Br17 178°; Si13-C16-O18-C19 -171°; C16-O18-C19-C20 171° | 2.83 |
| 3 | C1-O2-C3-C4 71°; C11-C12-Si13-C14 -85°; C12-Si13-C16-Br17 178°; Si13-C16-O18-C19 -169°; C16-O18-C19-C20 176° | 2.92 |
| 4 | C1-O2-C3-C4 74°; C11-C12-Si13-C14 -76°; C12-Si13-C16-Br17 50°; Si13-C16-O18-C19 -168°; C16-O18-C19-C20 127° | 3.08 |
| 5 | C1-O2-C3-C4 75°; C11-C12-Si13-C14 65°; C12-Si13-C16-Br17 -74°; Si13-C16-O18-C19 -169°; C16-O18-C19-C20 174° | 5.17 |

## C=C[C@H](CN)N/C=C/c1cccs1

| conformer | shape | relative energy (kJ/mol) |
| --- | --- | --- |
| 1 | C1-C2-C3-C4 -115°; C2-C3-C4-N5 -177°; C3-C4-N5-H20 167°; C2-C3-N6-C7 -66°; C3-N6-C7-C8 -149° | 0.00 |
| 2 | C1-C2-C3-C4 -101°; C2-C3-C4-N5 -174°; C3-C4-N5-H20 169°; C2-C3-N6-C7 -77°; C3-N6-C7-C8 15°; hydrogen bond N6-H···N5 2.22 Å | 1.40 |
| 3 | C1-C2-C3-C4 -115°; C2-C3-C4-N5 -64°; C3-C4-N5-H20 81°; C2-C3-N6-C7 -60°; C3-N6-C7-C8 152° | 4.09 |
| 4 | C1-C2-C3-C4 -107°; C2-C3-C4-N5 -66°; C3-C4-N5-H20 79°; C2-C3-N6-C7 -65°; C3-N6-C7-C8 -13° | 4.53 |
| 5 | C1-C2-C3-C4 -114°; C2-C3-C4-N5 175°; C3-C4-N5-H20 48°; C2-C3-N6-C7 -70°; C3-N6-C7-C8 -11° | 5.85 |